Computed bond dissociation enthalpy by substituent (gas phase, 298.15 K, ±2 kJ/mol)

substituent	molecule	product	bond dissociation enthalpy (kJ/mol)
hydroxy	NC(=O)COCO	NC(=O)[CH]OCO + [H]	365.8
dimethylamino	CN(C)COCC(N)=O	CN(C)CO[CH]C(N)=O + [H]	370.3
trimethylsilyl	C[Si](C)(C)COCC(N)=O	C[Si](C)(C)CO[CH]C(N)=O + [H]	371.9
tert-butyl	CC(C)(C)COCC(N)=O	CC(C)(C)CO[CH]C(N)=O + [H]	372.1
cyclobutyl	NC(=O)COCC1CCC1	NC(=O)[CH]OCC1CCC1 + [H]	372.2
ethyl	CCCOCC(N)=O	CCCO[CH]C(N)=O + [H]	372.3
vinyl	C=CCOCC(N)=O	C=CCO[CH]C(N)=O + [H]	373.1
carbamoyl	NC(=O)COCC(N)=O	NC(=O)[CH]OCC(N)=O + [H]	374.7
hydroxymethyl	NC(=O)COCCO	NC(=O)[CH]OCCO + [H]	375.2
methylthio	CSCOCC(N)=O	CSCO[CH]C(N)=O + [H]	376.2
aminomethyl	NCCOCC(N)=O	NCCO[CH]C(N)=O + [H]	377.2
ethynyl	C#CCOCC(N)=O	C#CCO[CH]C(N)=O + [H]	377.3
formyl	NC(=O)COCC=O	NC(=O)[CH]OCC=O + [H]	377.5
mercapto	NC(=O)COCS	NC(=O)[CH]OCS + [H]	378.0
acetyl	CC(=O)COCC(N)=O	CC(=O)CO[CH]C(N)=O + [H]	378.5
carboxy	NC(=O)COCC(=O)O	NC(=O)[CH]OCC(=O)O + [H]	380.2
chloro	NC(=O)COCCl	NC(=O)[CH]OCCl + [H]	383.0
fluoro	NC(=O)COCF	NC(=O)[CH]OCF + [H]	383.0
methylsulfonyl	CS(=O)(=O)COCC(N)=O	CS(=O)(=O)CO[CH]C(N)=O + [H]	387.6
acetamido	CC(=O)NCOCC(N)=O	CC(=O)NCO[CH]C(N)=O + [H]	393.7